Reaction enthalpies from bond strengths, calculated (isolated molecules, 298.15 K, bond dissociation enthalpies in kJ/mol, machine-learned potential, ±2 kJ/mol)

CC(C)N1CCC(C#N)C1 + Cl (hydrogen chloride) → CC(Cl)N1CCC(C#N)C1 + C (methane)
Broken: C-C in CC(C)N1CCC(C#N)C1 346.7, Cl-H in Cl (hydrogen chloride) 431.1
Formed: C-Cl in CC(Cl)N1CCC(C#N)C1 349.0, C-H in C (methane) 438.0
ΔH = 777.8 - 787.0 = -9.2 kJ/mol

CC(C)N1CCC(C2CC2)C1 + C (methane) → CC1CCN(C(C)C)C1 + C1CC1 (cyclopropane)
Broken: C-C in CC(C)N1CCC(C2CC2)C1 401.7, C-H in C (methane) 438.0
Formed: C-C in CC1CCN(C(C)C)C1 364.0, C-H in C1CC1 (cyclopropane) 454.7
ΔH = 839.7 - 818.7 = 21.0 kJ/mol

CC(C)N1CCC(CN)C1 + S (hydrogen sulfide) → NCS + CC(C)N1CCCC1
Broken: C-C in CC(C)N1CCC(CN)C1 334.0, S-H in S (hydrogen sulfide) 380.5
Formed: C-S in NCS 288.9, C-H in CC(C)N1CCCC1 407.0
ΔH = 714.5 - 695.9 = 18.6 kJ/mol

CC(C)N1CCC(N)C1 + Cl (hydrogen chloride) → CC(C)N1CCC(Cl)C1 + N (ammonia)
Broken: C-N in CC(C)N1CCC(N)C1 354.3, Cl-H in Cl (hydrogen chloride) 431.1
Formed: C-Cl in CC(C)N1CCC(Cl)C1 345.7, N-H in N (ammonia) 448.6
ΔH = 785.4 - 794.3 = -8.9 kJ/mol